Bond dissociation enthalpies, calculated (isolated molecules, 298.15 K, from a machine-learned potential, ±2 kJ/mol)

COCN1CC1C1CO1

bond,radicals formed,bond dissociation enthalpy (kJ/mol)
C-O,[CH3] + [O]CN1CC1C1CO1,343
C-O,C[O] + [CH2]N1CC1C1CO1,354
C-N,[CH2]OC + C1[N]C1C1CO1,334
C-C,COCN1[CH]C1 + [CH]1CO1,427
C-H,[CH2]OCN1CC1C1CO1 + [H],405
C-H,CO[CH]N1CC1C1CO1 + [H],396
C-H,COCN1[CH]C1C1CO1 + [H],438
C-H,COCN1C[C]1C1CO1 + [H],440
C-H,COCN1CC1[C]1CO1 + [H],429
C-H,COCN1CC1C1[CH]O1 + [H],434

C=C(C)C1CCC(C(C)(C)C)C1

bond,radicals formed,bond dissociation enthalpy (kJ/mol)
C-C,C=[C]C1CCC(C(C)(C)C)C1 + [CH3],413
C-C,C=[C]C + CC(C)(C)C1C[CH]CC1,397
C-C,C=C(C)C1C[CH]CC1 + C[C](C)C,345
C-C,C=C(C)C1CCC([C](C)C)C1 + [CH3],363
C-H,[CH]=C(C)C1CCC(C(C)(C)C)C1 + [H],467
C-H,[CH2]C(=C)C1CCC(C(C)(C)C)C1 + [H],373
C-H,C=C(C)[C]1CCC(C(C)(C)C)C1 + [H],343
C-H,C=C(C)C1[CH]CC(C(C)(C)C)C1 + [H],404
C-H,C=C(C)C1C[CH]C(C(C)(C)C)C1 + [H],401
C-H,C=C(C)C1CC[C](C(C)(C)C)C1 + [H],395
C-H,[CH2]C(C)(C)C1CCC(C(=C)C)C1 + [H],425
C-H,C=C(C)C1[CH]C(C(C)(C)C)CC1 + [H],403

ClC1CCOC1

bond,radicals formed,bond dissociation enthalpy (kJ/mol)
C-Cl,[Cl] + [CH]1CCOC1,347
C-H,Cl[C]1CCOC1 + [H],405
C-H,ClC1[CH]COC1 + [H],412
C-H,ClC1C[CH]OC1 + [H],394
C-H,ClC1[CH]OCC1 + [H],378

COc1ccc2c(C(N)=O)c[nH]c2c1

bond,radicals formed,bond dissociation enthalpy (kJ/mol)
C-O,[CH3] + NC(=O)c1c[nH]c2cc([O])ccc12,257
C-O,C[O] + NC(=O)c1c[nH]c2c[c]ccc12,425
C-C,COc1ccc2[c]c[nH]c2c1 + N[C]=O,458
C-N,COc1ccc2c([C]=O)c[nH]c2c1 + [NH2],403
C-H,[CH2]Oc1ccc2c(C(N)=O)c[nH]c2c1 + [H],408
C-H,COc1[c]cc2c(C(N)=O)c[nH]c2c1 + [H],474
C-H,COc1c[c]c2c(C(N)=O)c[nH]c2c1 + [H],465
N-H,COc1ccc2c(C([NH])=O)c[nH]c2c1 + [H],454
C-H,COc1ccc2c(C(N)=O)[c][nH]c2c1 + [H],497
N-H,COc1ccc2c(c1)[N]C=C2C(N)=O + [H],376
C-H,COc1[c]c2[nH]cc(C(N)=O)c2cc1 + [H],477